**Reaction thermochemistry (computed, gas phase, 298.15 K, ±0.7 kcal/mol)**

| reaction | type | reaction enthalpy (kcal/mol) | ΔG (kcal/mol) |
| --- | --- | --- | --- |
| C#CC(Cl)NC(=O)C(N)CC + Cl → C#CCNC(=O)C(N)CC + ClCl | reverse of the chlorination of a saturated carbon | 28.1 | 27.1 |
| C#CCNC(=O)C(N)C(N)Cl + Cl → C#CCNC(=O)C(N)CN + ClCl | reverse of the chlorination of a saturated carbon | 33.8 | 33.0 |
| C#CC + CNC(=O)C(N)CO → C#CCNC(=O)C(N)CO + C | reverse of the exchange of groups with methane | -0.7 | 1.1 |
| C#CCN + NC(Cc1ccccc1)C(=O)O → C#CCNC(=O)C(N)Cc1ccccc1 + O | reverse of the hydrolysis of the C(=O)-N bond | -7.2 | -5.7 |
| C#CC(Cl)NC(=O)C(N)F + Cl → C#CCNC(=O)C(N)F + ClCl | reverse of the chlorination of a saturated carbon | 26.6 | 25.6 |
| C#C + CCNC(=O)C(N)O → C#CCNC(=O)C(N)O + C | reverse of the exchange of groups with methane | -3.5 | -3.5 |